Conformers (calculated, isolated molecules, atoms numbered as in the SMILES, hydrogens last, ±0.1 kcal/mol)

CNc1ncc(C(C)(C)C)c(OC[C@@H]2CC[C@@]3(Cl)CCC[C@@H]3O2)n1

conformer,shape,energy above the lowest (kcal/mol)
1,C1-N2-C3-N4 11°; C5-C6-C7-C8 -120°; C6-C11-O12-C13 -173°; C11-O12-C13-C14 176°; O12-C13-C14-C15 60°; C13 on C14 equatorial; Cl18 on C17 axial; C19 on C17 equatorial; C21 on C22 equatorial,0.00
2,C1-N2-C3-N4 -12°; C5-C6-C7-C8 0°; C6-C11-O12-C13 -172°; C11-O12-C13-C14 79°; O12-C13-C14-C15 -173°; C13 on C14 equatorial; Cl18 on C17 axial; C19 on C17 equatorial; C21 on C22 equatorial,0.08
3,C1-N2-C3-N4 169°; C5-C6-C7-C8 0°; C6-C11-O12-C13 -180°; C11-O12-C13-C14 -78°; O12-C13-C14-C15 -50°; C13 on C14 equatorial; Cl18 on C17 axial; C19 on C17 equatorial; C21 on C22 equatorial,0.49
4,C1-N2-C3-N4 11°; C5-C6-C7-C8 2°; C6-C11-O12-C13 180°; C11-O12-C13-C14 -180°; O12-C13-C14-C15 -62°; C13 on C14 equatorial; Cl18 on C17 axial; C19 on C17 equatorial; C21 on C22 equatorial,0.55
5,C1-N2-C3-N4 -10°; C5-C6-C7-C8 -119°; C6-C11-O12-C13 179°; C11-O12-C13-C14 -81°; O12-C13-C14-C15 -56°; C13 on C14 equatorial; Cl18 on C17 axial; C19 on C17 equatorial; C21 on C22 equatorial,0.57

CNc1ncc(C(C)(C)C)c(OC[C@@H]2CC[C@]3(Cl)CCC[C@H]3O2)n1

conformer,shape,energy above the lowest (kcal/mol)
1,C1-N2-C3-N4 164°; C5-C6-C7-C8 -1°; C6-C11-O12-C13 166°; C11-O12-C13-C14 -97°; O12-C13-C14-C15 -175°; C13 on C14 axial; Cl18 on C17 axial; C19 on C17 equatorial; C21 on C22 equatorial,0.00
2,C1-N2-C3-N4 -10°; C5-C6-C7-C8 120°; C6-C11-O12-C13 -173°; C11-O12-C13-C14 76°; O12-C13-C14-C15 167°; C13 on C14 axial; Cl18 on C17 axial; C19 on C17 equatorial; C21 on C22 equatorial,1.19
3,C1-N2-C3-N4 8°; C5-C6-C7-C8 1°; C6-C11-O12-C13 178°; C11-O12-C13-C14 -175°; O12-C13-C14-C15 -67°; C13 on C14 axial; Cl18 on C17 axial; C19 on C17 equatorial; C21 on C22 equatorial,1.57
4,C1-N2-C3-N4 9°; C5-C6-C7-C8 0°; C6-C11-O12-C13 175°; C11-O12-C13-C14 180°; O12-C13-C14-C15 46°; C13 on C14 axial; Cl18 on C17 axial; C19 on C17 equatorial; C21 on C22 equatorial,1.65
5,C1-N2-C3-N4 10°; C5-C6-C7-C8 1°; C6-C11-O12-C13 -177°; C11-O12-C13-C14 -81°; O12-C13-C14-C15 -54°; C13 on C14 axial; Cl18 on C17 axial; C19 on C17 equatorial; C21 on C22 equatorial,1.90

CNc1ncc([C@@H](N)S)c(F)n1

conformer,shape,energy above the lowest (kcal/mol)
1,C1-N2-C3-N4 6°; C5-C6-C7-N8 123°; C6-C7-N8-H19 63°; C6-C7-S9-H21 -60°,0.00
2,C1-N2-C3-N4 -174°; C5-C6-C7-N8 124°; C6-C7-N8-H19 62°; C6-C7-S9-H21 -59°,0.05
3,C1-N2-C3-N4 176°; C5-C6-C7-N8 131°; C6-C7-N8-H19 66°; C6-C7-S9-H21 175°,0.60
4,C1-N2-C3-N4 4°; C5-C6-C7-N8 128°; C6-C7-N8-H19 64°; C6-C7-S9-H21 56°,0.62
5,C1-N2-C3-N4 -175°; C5-C6-C7-N8 -54°; C6-C7-N8-H19 -56°; C6-C7-S9-H21 -177°,1.35

CNc1ncc(N(C(=O)c2cn(C(F)F)cn2)[Si](C)(C)C)nc1N

conformer,shape,energy above the lowest (kcal/mol)
1,C1-N2-C3-N4 -10°; C5-C6-N7-C8 107°; C6-N7-C8-O9 171°; N7-C8-C10-C11 174°; C11-N12-C13-F14 115°,0.00
2,C1-N2-C3-N4 10°; C5-C6-N7-C8 112°; C6-N7-C8-O9 168°; N7-C8-C10-C11 170°; C11-N12-C13-F14 -62°,0.07
3,C1-N2-C3-N4 9°; C5-C6-N7-C8 105°; C6-N7-C8-O9 171°; N7-C8-C10-C11 174°; C11-N12-C13-F14 137°,0.07
4,C1-N2-C3-N4 -10°; C5-C6-N7-C8 71°; C6-N7-C8-O9 -167°; N7-C8-C10-C11 38°; C11-N12-C13-F14 135°,2.22
5,C1-N2-C3-N4 -9°; C5-C6-N7-C8 -95°; C6-N7-C8-O9 -5°; N7-C8-C10-C11 169°; C11-N12-C13-F14 -129°,2.99

CNc1ncc(NS(=O)(=O)c2nncs2)cc1C#N

conformer,shape,energy above the lowest (kcal/mol)
1,C1-N2-C3-N4 2°; C5-C6-N7-S8 -77°; C6-N7-S8-O9 50°; N7-S8-C11-N12 -38°,0.00
2,C1-N2-C3-N4 1°; C5-C6-N7-S8 -79°; C6-N7-S8-O9 48°; N7-S8-C11-N12 -37°,0.00
3,C1-N2-C3-N4 161°; C5-C6-N7-S8 107°; C6-N7-S8-O9 -175°; N7-S8-C11-N12 -40°,3.46

CNc1ncc(OC(F)(F)F)cc1OC

conformer,shape,energy above the lowest (kcal/mol)
1,C1-N2-C3-N4 10°; C5-C6-O7-C8 -95°; C6-O7-C8-F9 -180°; C12-C13-O14-C15 0°,0.00
2,C1-N2-C3-N4 10°; C5-C6-O7-C8 96°; C6-O7-C8-F9 60°; C12-C13-O14-C15 1°,0.00
3,C1-N2-C3-N4 12°; C5-C6-O7-C8 6°; C6-O7-C8-F9 58°; C12-C13-O14-C15 0°,1.51